Calculated acidities (gas phase, 298.15 K, from a machine-learned potential, ±1.9 kJ/mol)

Nc1ccn[nH]1:

ion formed       atom  deprotonation enthalpy (kJ/mol)
Nc1ccn[n-]1      N     1478.7
[NH-]c1ccn[nH]1  N     1511.4

CC#CCC(=O)CO:

ion formed        atom  deprotonation enthalpy (kJ/mol)
CC#C[CH-]C(=O)CO  C     1440.0
CC#CCC(=O)[CH-]O  C     1503.0
CC#CCC(=O)C[O-]   O     1529.4

CN(CS)C(=O)CCO:

ion formed          atom  deprotonation enthalpy (kJ/mol)
CN(C[S-])C(=O)CCO   S     1408.2
CN(CS)C(=O)[CH-]CO  C     1508.6
CN(CS)C(=O)CC[O-]   O     1520.0

cyanoacetylene (C#CC#N):

ion formed  atom  deprotonation enthalpy (kJ/mol)
[C-]#CC#N   C     1461.6

NC(=O)CC(N)CF:

ion formed         atom  deprotonation enthalpy (kJ/mol)
[NH-]C(=O)CC(N)CF  N     1477.3
NC(=O)[CH-]C(N)CF  C     1530.5

CSCC#CCC(=O)O:

ion formed         atom  deprotonation enthalpy (kJ/mol)
CSCC#CCC(=O)[O-]   O     1405.3
CSCC#C[CH-]C(=O)O  C     1454.5

NCC1CC1C=O:

ion formed      atom  deprotonation enthalpy (kJ/mol)
NCC1C[C-]1C=O   C     1560.2
[NH-]CC1CC1C=O  N     1616.8

CS(=O)C1CCC1=O:

ion formed           atom  deprotonation enthalpy (kJ/mol)
CS(=O)[C-]1CCC1=O    C     1451.2
CS(=O)C1C[CH-]C1=O   C     1462.5
[CH2-]S(=O)C1CCC1=O  C     1540.6

NC(=O)c1ccsn1:

ion formed         atom  deprotonation enthalpy (kJ/mol)
[NH-]C(=O)c1ccsn1  N     1496.2

NCc1ccnc(S)n1:

ion formed         atom  deprotonation enthalpy (kJ/mol)
[NH-]Cc1ccnc(S)n1  N     1589.2